# Geometry, calculated (gas phase, Å, at the energy minimum)

## CP(C)[C@@H]1C=C(CF)C1, C7H12FP

21
CP(C)[C@@H]1C=C(CF)C1 C7H12FP
C 1.6372 -0.6455 -2.1287
P 1.5280 0.1086 -0.4567
C 1.8568 1.8600 -0.9055
C -0.3030 0.1929 -0.3064
C -0.8117 0.7580 1.0030
C -1.3422 -0.4034 1.4138
C -2.0170 -0.8419 2.6548
F -3.2705 -1.3712 2.3558
C -0.9552 -1.1550 0.1594
H 1.0348 -0.1044 -2.8604
H 1.2972 -1.6797 -2.0838
H 2.6757 -0.6492 -2.4579
H 1.6788 2.5003 -0.0421
H 1.2255 2.1923 -1.7314
H 2.9016 1.9722 -1.1932
H -0.7481 0.6265 -1.2064
H -0.7364 1.7405 1.4489
H -2.1593 -0.0060 3.3385
H -1.4523 -1.6291 3.1554
H -1.7873 -1.4872 -0.4589
H -0.2527 -1.9785 0.3018

Rotational constants (GHz): 3.616, 0.609, 0.557

## CC(C)[C@@H]1CCC[C@H]1P(=O)(O)O, C8H17O3P

29
CC(C)[C@@H]1CCC[C@H]1P(=O)(O)O C8H17O3P
C 0.1960 0.2456 -2.9300
C -0.5134 -0.2428 -1.6711
C -1.9212 0.3385 -1.6165
C 0.3062 0.0947 -0.4236
C 1.7397 -0.4615 -0.4648
C 2.1276 -0.6580 0.9943
C 0.8579 -1.2403 1.6078
C -0.2943 -0.4873 0.8922
P -1.0112 0.7795 1.9268
O -2.0378 1.6611 1.3688
O 0.2675 1.5791 2.4533
O -1.5108 -0.0585 3.1878
H 0.3304 1.3287 -2.8903
H 1.1764 -0.2119 -3.0532
H -0.3956 0.0173 -3.8162
H -0.5868 -1.3363 -1.7197
H -2.4745 0.0730 -2.5174
H -2.4856 -0.0132 -0.7552
H -1.8828 1.4263 -1.5459
H 0.3586 1.1867 -0.3482
H 2.4213 0.1905 -1.0082
H 1.7317 -1.4302 -0.9744
H 2.9907 -1.3091 1.1246
H 2.3536 0.3035 1.4561
H 0.8209 -1.1508 2.6919
H 0.7847 -2.3014 1.3667
H -1.1165 -1.1692 0.6666
H 0.0861 2.5234 2.4541
H -2.3189 0.3226 3.5436

Rotational constants (GHz): 1.140, 0.673, 0.503

## O/N=C/c1nccs1, C4H4N2OS

12
O/N=C/c1nccs1 C4H4N2OS
O 2.0318 -0.7881 2.7076
N 0.9700 -0.8609 1.8126
C 1.0656 0.0494 0.9221
C 0.0490 0.1443 -0.1112
N 0.0939 1.0577 -1.0451
C -0.9782 0.9264 -1.8872
C -1.8379 -0.0887 -1.5904
S -1.3004 -0.9299 -0.2011
H 1.8465 -1.5072 3.3157
H 1.8814 0.7641 0.9011
H -1.0861 1.6090 -2.7143
H -2.7355 -0.3760 -2.1096

Rotational constants (GHz): 5.096, 1.067, 0.882

## O/N=C\c1nccs1, C4H4N2OS

12
O/N=C\c1nccs1 C4H4N2OS
O -0.0947 -1.9052 1.7883
N 0.1897 -2.5025 0.5593
C 0.2529 -1.6333 -0.3787
C 0.0760 -0.1915 -0.3157
N 0.1839 0.5204 -1.4153
C -0.0120 1.8428 -1.1514
C -0.2714 2.1492 0.1544
S -0.2725 0.7324 1.1015
H -0.1097 -2.6543 2.3881
H 0.4702 -2.0315 -1.3596
H 0.0441 2.5562 -1.9578
H -0.4565 3.1173 0.5868

Rotational constants (GHz): 4.152, 1.436, 1.067

## CP(C)[C@@H]1C=C1C(=O)O, C6H9O2P

18
CP(C)[C@@H]1C=C1C(=O)O C6H9O2P
C -1.2486 -1.0559 1.3128
P -0.8882 0.6662 0.7858
C -0.2270 1.3234 2.3696
C 0.6970 0.3400 -0.0690
C 1.1607 1.2122 -1.2223
C 0.7046 0.0437 -1.5417
C 0.3156 -0.9414 -2.5429
O -0.2460 -1.9766 -2.2919
O 0.6519 -0.5582 -3.7881
H -2.1153 -1.0651 1.9728
H -1.4753 -1.6562 0.4326
H -0.4000 -1.5015 1.8351
H -1.0347 1.3900 3.0978
H 0.5594 0.6842 2.7752
H 0.1716 2.3254 2.2166
H 1.4681 -0.1368 0.5393
H 1.5581 2.1681 -1.5055
H 0.3481 -1.2614 -4.3762

Rotational constants (GHz): 2.865, 0.776, 0.648

## O=C(O[C@@H]1CCSCCS1)C1(Cc2ncnn2C(F)F)CCCC1, C15H21F2N3O2S2

45
O=C(O[C@@H]1CCSCCS1)C1(Cc2ncnn2C(F)F)CCCC1 C15H21F2N3O2S2
O 1.2260 -0.0818 -0.9474
C 0.2523 -0.4206 -0.3222
O 0.2313 -0.6276 0.9995
C 1.4465 -0.4393 1.7591
C 1.8516 1.0251 1.7815
C 3.0649 1.2988 2.6725
S 4.6166 1.5624 1.7835
C 5.0249 -0.0900 1.1880
C 3.9520 -0.7867 0.3609
S 2.7189 -1.6572 1.3580
C -1.0845 -0.7313 -0.9904
C -1.4705 0.4604 -1.8704
C -1.8490 1.6500 -1.0555
N -1.1327 2.1858 -0.0882
C -1.9071 3.2183 0.3471
N -3.0545 3.3626 -0.2779
N -3.0085 2.3448 -1.1806
C -4.1133 2.1617 -2.0551
F -4.6673 0.9460 -1.8664
F -3.7083 2.2045 -3.3388
C -0.8772 -2.0111 -1.8187
C -0.8929 -3.1184 -0.7645
C -1.9258 -2.6503 0.2858
C -2.1892 -1.1599 -0.0173
H 1.1281 -0.7376 2.7570
H 0.9815 1.5706 2.1517
H 2.0355 1.3786 0.7707
H 3.2012 0.5165 3.4209
H 2.9250 2.2368 3.2080
H 5.9079 0.0771 0.5684
H 5.3188 -0.7226 2.0254
H 4.4133 -1.5886 -0.2183
H 3.4515 -0.1191 -0.3352
H -0.6250 0.7255 -2.5063
H -2.3002 0.1706 -2.5122
H -1.6149 3.8798 1.1434
H -4.8424 2.9404 -1.8600
H 0.0357 -1.9763 -2.4107
H -1.7272 -2.1163 -2.4975
H 0.0950 -3.2002 -0.3090
H -1.1360 -4.0901 -1.1897
H -2.8491 -3.2231 0.2149
H -1.5383 -2.7810 1.2935
H -2.2199 -0.5423 0.8769
H -3.1446 -1.0450 -0.5344

Rotational constants (GHz): 0.367, 0.121, 0.102